## Enthalpies of homolysis, computed (gas phase, 298.15 K, some bonds left out, ±0.5 kcal/mol)

### NCc1cscn1

| bond | radicals formed | enthalpy of homolysis (kcal/mol) |
| --- | --- | --- |
| C-H | NCc1[c]scn1 + [H] | 118.7 |
| C-H | NCc1cs[c]n1 + [H] | 111.4 |
| N-H | [NH]Cc1cscn1 + [H] | 100.6 |
| C-C | [CH2]N + [c]1cscn1 | 99.3 |
| C-H | N[CH]c1cscn1 + [H] | 80.4 |
| C-N | [NH2] + [CH2]c1cscn1 | 74.7 |

### O=CCCF

| bond | radicals formed | enthalpy of homolysis (kcal/mol) |
| --- | --- | --- |
| C-F | [CH2]CC=O + [F] | 111.8 |
| C-H | O=CC[CH]F + [H] | 100.0 |
| C-H | O=C[CH]CF + [H] | 92.4 |
| C-H | O=[C]CCF + [H] | 89.8 |
| C-C | [CH2]C=O + [CH2]F | 84.3 |
| C-C | [CH]=O + [CH2]CF | 83.6 |

### Fc1ccc(CBC2CC2)cc1

| bond | radicals formed | enthalpy of homolysis (kcal/mol) |
| --- | --- | --- |
| C-F | [F] + B(Cc1cc[c]cc1)C1CC1 | 126.6 |
| C-B | [BH]Cc1ccc(F)cc1 + [CH]1CC1 | 115.9 |
| C-H | Fc1[c]cc(CBC2CC2)cc1 + [H] | 114.9 |
| C-H | Fc1c[c]c(CBC2CC2)cc1 + [H] | 113.0 |
| C-H | Fc1ccc(CBC2[CH]C2)cc1 + [H] | 108.8 |
| B-H | Fc1ccc(C[B]C2CC2)cc1 + [H] | 103.8 |
| C-H | Fc1ccc(CB[C]2CC2)cc1 + [H] | 98.9 |
| C-C | Fc1cc[c]cc1 + [CH2]BC1CC1 | 96.1 |
| C-B | [CH2]c1ccc(F)cc1 + [BH]C1CC1 | 90.7 |
| C-H | Fc1ccc([CH]BC2CC2)cc1 + [H] | 81.0 |

### CC(C)COc1cccc(C(=O)O)c1

| bond | radicals formed | enthalpy of homolysis (kcal/mol) |
| --- | --- | --- |
| C-H | CC(C)COc1cc[c]c(C(=O)O)c1 + [H] | 114.8 |
| C-H | CC(C)COc1[c]c(C(=O)O)ccc1 + [H] | 114.1 |
| C-H | CC(C)COc1[c]ccc(C(=O)O)c1 + [H] | 113.4 |
| C-H | CC(C)COc1c[c]cc(C(=O)O)c1 + [H] | 112.9 |
| C-O | CC(C)COc1cccc([C]=O)c1 + [OH] | 109.5 |
| O-H | CC(C)COc1cccc(C([O])=O)c1 + [H] | 109.4 |
| C-C | CC(C)COc1c[c]ccc1 + O=[C]O | 107.1 |
| C-O | CC(C)C[O] + O=C(O)c1c[c]ccc1 | 102.8 |
| C-H | [CH2]C(C)COc1cccc(C(=O)O)c1 + [H] | 102.0 |
| C-H | C[C](C)COc1cccc(C(=O)O)c1 + [H] | 97.9 |
| C-H | CC(C)[CH]Oc1cccc(C(=O)O)c1 + [H] | 97.1 |
| C-C | [CH3] + C[CH]COc1cccc(C(=O)O)c1 | 89.9 |
| C-C | C[CH]C + [CH2]Oc1cccc(C(=O)O)c1 | 87.7 |
| C-O | [CH2]C(C)C + [O]c1cccc(C(=O)O)c1 | 70.0 |

### CC(=O)OC(O)C(=O)OCC(=O)O

| bond | radicals formed | enthalpy of homolysis (kcal/mol) |
| --- | --- | --- |
| O-H | CC(=O)OC(O)C(=O)OCC([O])=O + [H] | 111.1 |
| C-O | CC(=O)OC(O)C(=O)OC[C]=O + [OH] | 109.1 |
| O-H | CC(=O)OC([O])C(=O)OCC(=O)O + [H] | 109.1 |
| C-O | CC(=O)OC(O)[C]=O + [O]CC(=O)O | 100.7 |
| C-H | [CH2]C(=O)OC(O)C(=O)OCC(=O)O + [H] | 98.7 |
| C-O | C[C]=O + [O]C(O)C(=O)OCC(=O)O | 98.5 |
| C-O | CC(=O)O[CH]C(=O)OCC(=O)O + [OH] | 95.7 |
| C-H | CC(=O)OC(O)C(=O)O[CH]C(=O)O + [H] | 95.5 |
| C-C | [CH3] + O=[C]OC(O)C(=O)OCC(=O)O | 94.8 |
| C-H | CC(=O)O[C](O)C(=O)OCC(=O)O + [H] | 90.1 |
| C-C | CC(=O)O[CH]O + O=[C]OCC(=O)O | 88.7 |
| C-O | CC(=O)OC(O)C([O])=O + [CH2]C(=O)O | 83.6 |
| C-O | CC([O])=O + O=C(O)COC(=O)[CH]O | 75.6 |

### Cc1nn[nH]c1CO

| bond | radicals formed | enthalpy of homolysis (kcal/mol) |
| --- | --- | --- |
| C-C | [CH3] + OCc1[c]nn[nH]1 | 111.8 |
| C-C | Cc1[c][nH]nn1 + [CH2]O | 108.4 |
| O-H | Cc1nn[nH]c1C[O] + [H] | 105.9 |
| N-H | CC1=C(CO)[N]N=N1 + [H] | 102.2 |
| C-H | [CH2]c1nn[nH]c1CO + [H] | 92.1 |
| C-H | Cc1nn[nH]c1[CH]O + [H] | 83.9 |
| C-O | [CH2]c1[nH]nnc1C + [OH] | 80.7 |

### C#Cc1cc(C#N)ccn1

| bond | radicals formed | enthalpy of homolysis (kcal/mol) |
| --- | --- | --- |
| C-H | [C]#Cc1cc(C#N)ccn1 + [H] | 134.0 |
| C-C | [C]#C + N#Cc1c[c]ncc1 | 133.2 |
| C-C | C#Cc1c[c]ccn1 + [C]#N | 130.6 |
| C-H | C#Cc1[c]c(C#N)ccn1 + [H] | 115.7 |
| C-H | C#Cc1cc(C#N)[c]cn1 + [H] | 115.5 |
| C-H | C#Cc1cc(C#N)c[c]n1 + [H] | 108.1 |

### C=CCC(=NO)C(C)(C)C

| bond | radicals formed | enthalpy of homolysis (kcal/mol) |
| --- | --- | --- |
| C-H | [CH]=CCC(=NO)C(C)(C)C + [H] | 111.0 |
| C-H | C=[C]CC(=NO)C(C)(C)C + [H] | 108.2 |
| C-H | [CH2]C(C)(C)C(CC=C)=NO + [H] | 102.1 |
| C-C | C=CC[C]=NO + C[C](C)C | 93.0 |
| C-C | [CH]=C + [CH2]C(=NO)C(C)(C)C | 88.8 |
| O-H | C=CCC(=N[O])C(C)(C)C + [H] | 84.3 |
| C-H | C=C[CH]C(=NO)C(C)(C)C + [H] | 82.0 |
| C-C | [CH2]C=C + CC(C)(C)[C]=NO | 80.2 |
| C-C | C=CCC(=NO)[C](C)C + [CH3] | 78.7 |
| N-O | C=CCC(=[N])C(C)(C)C + [OH] | 62.0 |